**Reaction enthalpies from bond strengths (calculated, gas phase, 298.15 K, bond dissociation enthalpies in kJ/mol, from a machine-learned potential, ±1.9 kJ/mol)**

CSC(=S)CC=O + Cl → O=CCl + CSC(C)=S
Broken: C-C in CSC(=S)CC=O 291.4, Cl-H in Cl 431.1
Formed: C-Cl in O=CCl 347.1, C-H in CSC(C)=S 374.7
ΔH = 722.5 - 721.8 = 0.7 kJ/mol

CSC(=S)CP(C)C + [H][H] → CPC + CSC(C)=S
Broken: P-C in CSC(=S)CP(C)C 262.5, H-H in [H][H] 435.4
Formed: P-H in CPC 335.3, C-H in CSC(C)=S 374.7
ΔH = 697.9 - 710.0 = -12.1 kJ/mol